# Computed geometry (isolated molecules, Å, at the energy minimum)

## C=C[C@@H](O/C=C/CCO)c1ccc([N+](=O)[O-])cc1, C13H15NO4

Rotational constants (GHz): 0.566, 0.213, 0.176

33
C=C[C@@H](O/C=C/CCO)c1ccc([N+](=O)[O-])cc1 C13H15NO4
C -2.363 1.442 -1.186
C -0.412 -1.583 -1.355
C -0.141 -4.203 0.877
C 2.039 2.181 -0.651
H -0.295 -2.218 -2.223
C -0.116 1.203 -0.179
C 2.092 2.620 0.662
O 3.303 3.726 2.281
C -3.536 1.679 -0.604
H 0.954 -3.736 -0.901
H -0.032 -1.287 0.699
N 3.272 3.368 1.113
H 1.160 2.731 2.582
H 2.858 2.396 -1.319
O -1.343 -4.524 0.203
C -0.035 1.660 1.134
H -1.720 -3.697 -0.112
O -1.073 -0.443 -1.694
H 1.684 -3.122 0.582
H -2.066 1.969 -2.085
H -4.226 2.404 -1.007
H -0.844 1.457 1.824
H 0.862 1.102 -2.083
H 0.372 -5.148 1.046
H -1.798 -0.069 0.201
C 0.067 -1.940 -0.159
H -0.353 -3.755 1.854
O 4.151 3.587 0.292
C 0.736 -3.263 0.058
H -3.834 1.151 0.293
C -1.359 0.472 -0.643
C 1.073 2.373 1.569
C 0.924 1.467 -1.068

## C=C[C@@H](O/C=C\CCO)c1ccc([N+](=O)[O-])cc1, C13H15NO4

Rotational constants (GHz): 0.518, 0.267, 0.196

33
C=C[C@@H](O/C=C\CCO)c1ccc([N+](=O)[O-])cc1 C13H15NO4
O -0.485 1.705 -0.533
H -1.747 1.339 -4.013
C -0.049 1.627 0.823
H 0.429 3.751 2.478
H 1.979 2.264 0.280
H -2.336 1.001 0.097
N 1.291 -3.755 2.288
H -3.068 0.327 -2.084
C -1.213 0.820 -3.214
H 1.760 -2.593 -0.057
O -0.083 -1.288 -2.741
O 1.866 -4.442 1.458
H -0.839 2.001 1.482
C 0.284 0.201 1.203
C -0.831 -0.571 -3.708
C -1.690 1.109 -0.768
C 0.945 -2.379 1.911
H -0.605 -1.299 -1.933
H 2.145 4.101 1.892
H -0.195 -0.498 -4.587
C 1.248 3.505 1.816
C 1.156 2.506 0.943
H 1.157 -0.269 -0.705
C 1.267 -1.932 0.638
H -1.731 -1.129 -3.987
H -0.534 0.364 3.180
H 0.067 -1.970 3.815
C 0.302 -1.576 2.840
C 0.933 -0.630 0.289
C -0.028 -0.279 2.472
O 0.981 -4.130 3.410
C -2.071 0.737 -1.991
H -0.307 1.384 -2.995

## C=C(CO/C=C/c1ccco1)Cc1ccccc1, C16H16O2

Rotational constants (GHz): 0.681, 0.201, 0.170

34
C=C(CO/C=C/c1ccco1)Cc1ccccc1 C16H16O2
C 3.553 -0.895 4.331
H 1.820 0.186 -1.660
H 0.333 -0.438 -0.908
C -3.087 -0.637 0.523
H 3.248 1.105 5.275
O 0.836 1.488 -0.390
H 2.006 -0.824 0.479
H 1.488 0.514 -3.955
C -2.212 0.345 -1.509
C -2.380 0.371 -0.126
O 2.565 0.845 3.338
H 4.050 -1.497 5.070
C 0.482 0.862 -3.763
H -3.903 -2.527 -2.164
H -1.946 1.182 0.445
H -1.327 2.283 -1.570
C -3.476 -1.717 -1.589
H -0.115 1.158 -4.614
C -1.397 1.404 -2.211
C 3.159 -1.280 3.009
C 0.803 0.443 -1.357
C -2.765 -0.712 -2.233
H -4.189 -2.465 0.295
C -3.638 -1.683 -0.208
H -2.632 -0.746 -3.307
C -0.005 0.918 -2.523
C 1.975 0.022 1.149
H -1.885 1.703 -3.138
C 1.420 1.190 0.791
C 3.170 0.395 4.474
H -3.207 -0.602 1.597
C 2.565 -0.190 2.450
H 3.296 -2.236 2.535
H 1.395 2.035 1.463

## CC/C=C/N(C)Cc1ccc(F)cc1, C12H16FN

Rotational constants (GHz): 2.714, 0.220, 0.215

30
CC/C=C/N(C)Cc1ccc(F)cc1 C12H16FN
C -1.877 -1.889 0.595
C 2.495 4.048 -0.610
C -2.882 -2.875 0.083
H 0.496 4.782 -0.444
H -1.558 -4.587 0.027
H 4.411 3.119 -0.765
C 1.121 3.906 -0.530
C -1.203 -1.058 -0.211
H -1.712 -1.868 1.666
H 0.725 0.814 1.738
C 3.344 2.964 -0.714
H -1.369 -1.107 -1.283
C 0.816 0.120 -0.739
N -0.309 -0.056 0.163
C -2.523 -4.312 0.451
H -3.272 -5.014 0.085
H -0.836 0.110 2.171
H 0.555 -0.951 1.877
H 3.436 0.827 -0.808
H 1.606 -0.620 -0.543
F 3.022 5.285 -0.578
H -2.455 -4.428 1.533
C 1.408 1.505 -0.667
C 0.583 2.625 -0.562
C 0.056 -0.025 1.562
H 0.454 -0.067 -1.752
H -3.870 -2.643 0.488
H -0.486 2.484 -0.491
H -2.962 -2.779 -1.002
C 2.786 1.689 -0.737

## CC/C=C\N(C)Cc1ccc(F)cc1, C12H16FN

Rotational constants (GHz): 1.222, 0.323, 0.286

30
CC/C=C\N(C)Cc1ccc(F)cc1 C12H16FN
H -0.882 -1.763 -2.248
F 0.687 5.292 -0.087
H 0.331 -3.039 1.407
H 0.168 -1.199 3.054
N 0.299 -0.962 0.984
C 1.005 1.193 -0.001
C 2.098 1.983 -0.352
H -1.237 3.700 0.556
C -0.313 3.202 0.300
C -0.197 1.817 0.327
C 1.120 -0.312 -0.029
H -3.503 -2.285 -0.762
H 2.841 3.992 -0.660
H 1.830 -1.271 2.426
H -2.854 -3.308 -2.040
C -0.046 -2.300 0.705
C -1.468 -1.806 -1.324
H 2.179 -0.590 0.090
H 0.807 -0.678 -1.004
H 3.040 1.511 -0.598
C 0.850 -0.784 2.316
H -1.041 1.208 0.620
C 2.001 3.370 -0.390
C -2.877 -2.289 -1.653
H -0.956 -3.767 -0.434
H 0.971 0.278 2.521
H -3.346 -1.655 -2.404
H -1.502 -0.789 -0.930
C -0.799 -2.701 -0.326
C 0.791 3.952 -0.062

## CC(C)(C)[C@@H]1N[C@@H]1Br, C6H12BrN

Rotational constants (GHz): 2.576, 0.825, 0.746

20
CC(C)(C)[C@@H]1N[C@@H]1Br C6H12BrN
C -0.430 0.256 -0.077
C -0.074 1.473 -0.929
C 0.605 -0.825 -0.343
H -1.763 -0.567 -1.591
H -2.568 0.429 -0.376
H 1.125 -2.680 0.475
H 0.458 -1.298 -1.311
H -2.035 -1.203 0.039
H 0.872 1.909 -0.609
C 2.014 -0.889 0.096
Br 2.940 0.445 1.121
H -1.343 1.378 1.501
H 0.375 1.086 1.772
H -0.850 2.234 -0.842
H 0.012 1.202 -1.983
C -1.779 -0.308 -0.531
N 1.033 -1.712 0.755
C -0.543 0.645 1.393
H 2.730 -1.353 -0.565
H -0.779 -0.222 2.006